# Bond dissociation enthalpy by substituent, computed (isolated molecules, 298.15 K, from a machine-learned potential, ±0.5 kcal/mol)

substituent: molecule, product, bond dissociation enthalpy (kcal/mol)
ethyl: CCc1ccc(OP(=O)(O)O)o1, CCc1[c]cc(OP(=O)(O)O)o1 + [H], 119.8
H: O=P(O)(O)Oc1ccco1, O=P(O)(O)Oc1c[c]co1 + [H], 119.9
vinyl: C=Cc1ccc(OP(=O)(O)O)o1, C=Cc1[c]cc(OP(=O)(O)O)o1 + [H], 119.9
methylthio: CSc1ccc(OP(=O)(O)O)o1, CSc1[c]cc(OP(=O)(O)O)o1 + [H], 120.3
trifluoromethyl: O=P(O)(O)Oc1ccc(C(F)(F)F)o1, O=P(O)(O)Oc1c[c]c(C(F)(F)F)o1 + [H], 121.1

cyano: N#CC(NC(=O)c1ccccc1)C1CC1, N#C[CH]C1CC1 + [NH]C(=O)c1ccccc1, 81.1
methylthio: CSC(NC(=O)c1ccccc1)C1CC1, CS[CH]C1CC1 + [NH]C(=O)c1ccccc1, 88.6
mercapto: O=C(NC(S)C1CC1)c1ccccc1, [NH]C(=O)c1ccccc1 + S[CH]C1CC1, 89.6
nitro: O=C(NC(C1CC1)[N+](=O)[O-])c1ccccc1, [NH]C(=O)c1ccccc1 + O=[N+]([O-])[CH]C1CC1, 90.4
trifluoromethyl: O=C(NC(C1CC1)C(F)(F)F)c1ccccc1, [NH]C(=O)c1ccccc1 + FC(F)(F)[CH]C1CC1, 92.5

tert-butyl: CC(=O)NCC(O)CC(C)(C)C, CC(=O)NC[CH]CC(C)(C)C + [OH], 96.0
acetoxy: CC(=O)NCC(O)COC(C)=O, CC(=O)NC[CH]COC(C)=O + [OH], 97.1
acetyl: CC(=O)CC(O)CNC(C)=O, CC(=O)C[CH]CNC(C)=O + [OH], 97.5
dimethylamino: CC(=O)NCC(O)CN(C)C, CC(=O)NC[CH]CN(C)C + [OH], 98.0
vinyl: C=CCC(O)CNC(C)=O, C=CC[CH]CNC(C)=O + [OH], 98.7